Computed enthalpies of isomers (isolated molecules, 298.15 K)

**C12H11NO3 (±3 kJ/mol)**

isomer,relative enthalpy (kJ/mol)
COC(=O)CCC(=O)c1ccc(C#N)cc1,71
COc1ccc(C(=O)CCC(=O)C#N)cc1,173
N#CCC(=O)CCC(=O)Oc1ccccc1,86
Cc1ccc([C@H]2C(=O)NC(=O)[C@@H]2C=O)cc1,0

**C8H12O3 (±0.9 kJ/mol)**

isomer,relative enthalpy (kJ/mol)
CC(C)[C@H](C=O)/C=C/C(=O)O,0
CC(C)[C@H](C=O)/C=C\C(=O)O,0

**C14H14BrClN2O4S2 (±1.4 kJ/mol)**

isomer,relative enthalpy (kJ/mol)
O=C(O)[C@H]1Sc2ncncc2[C@H]1O[C@]1(Cl)CC[C@@H]2CS[C@@]2(Br)[C@H]1O,48
O=C(O)[C@H]1Sc2ncncc2[C@H]1O[C@]1(Cl)CC[C@@H]2CS[C@]2(Br)[C@@H]1O,0
O=C(O)[C@H]1Sc2ncncc2[C@H]1O[C@@]1(Cl)CC[C@H]2CS[C@]2(Br)[C@@H]1O,40
O=C(O)[C@H]1Sc2ncncc2[C@H]1O[C@]1(Cl)CC[C@@H]2CS[C@]2(Br)[C@H]1O,14

**C9H15N (±0.8 kJ/mol)**

isomer,relative enthalpy (kJ/mol)
CC[C@H]1CC[C@@H](CC#N)C1,0
CC[C@H]1CC[C@H](CC#N)C1,0